Proton affinities, calculated (gas phase, 298.15 K, from a machine-learned potential, ±2 kJ/mol)

O=C(CC(F)(F)F)NCBr:

ion formed              atom  proton affinity (kJ/mol)
[OH+]=C(CC(F)(F)F)NCBr  O     827.4

C=CCCC([SiH3])C(=O)O:

ion formed                atom  proton affinity (kJ/mol)
C=CCCC([SiH3])C(O)=[OH+]  O     829.6